**Bonds broken and formed (calculated, isolated molecules, 298.15 K, bond dissociation enthalpies in kJ/mol, machine-learned potential, ±2 kJ/mol)**

O=C(NCl)NC(F)(F)F + [H][H] (hydrogen) → Cl (hydrogen chloride) + NC(=O)NC(F)(F)F
Broken: Cl-N in O=C(NCl)NC(F)(F)F 260, H-H in [H][H] (hydrogen) 435
Formed: Cl-H in Cl (hydrogen chloride) 431, N-H in NC(=O)NC(F)(F)F 467
ΔH = 695 - 898 = -203 kJ/mol

CC(C)c1ccc2c(CN)c[nH]c2c1 + CCl (chloromethane) → C (methane) + CC(CCl)c1ccc2c(CN)c[nH]c2c1
Broken: H-C in CC(C)c1ccc2c(CN)c[nH]c2c1 424, C-Cl in CCl (chloromethane) 350
Formed: H-C in C (methane) 438, C-Cl in CC(CCl)c1ccc2c(CN)c[nH]c2c1 358
ΔH = 774 - 796 = -22 kJ/mol

O=[N+]([O-])c1cccc(Br)c1 + ClCl (chlorine) → O=[N+]([O-])c1cc(Cl)cc(Br)c1 + Cl (hydrogen chloride)
Broken: C-H in O=[N+]([O-])c1cccc(Br)c1 475, Cl-Cl in ClCl (chlorine) 242
Formed: C-Cl in O=[N+]([O-])c1cc(Cl)cc(Br)c1 401, H-Cl in Cl (hydrogen chloride) 431
ΔH = 717 - 832 = -115 kJ/mol

NCC(NC(=O)c1ccccc1)C(N)=O + OO (hydrogen peroxide) → NCC(NC(=O)c1ccccc1)C(=O)O + NO (hydroxylamine)
Broken: C-N in NCC(NC(=O)c1ccccc1)C(N)=O 438, O-O in OO (hydrogen peroxide) 210
Formed: C-O in NCC(NC(=O)c1ccccc1)C(=O)O 473, N-O in NO (hydroxylamine) 266
ΔH = 648 - 739 = -91 kJ/mol

CC(C)(C)CC#CCC(N)=O + F (hydrogen fluoride) → CC(C)(C)F + CC#CCC(N)=O
Broken: C-C in CC(C)(C)CC#CCC(N)=O 323, F-H in F (hydrogen fluoride) 570
Formed: C-F in CC(C)(C)F 489, C-H in CC#CCC(N)=O 382
ΔH = 893 - 871 = 22 kJ/mol